## Calculated conformers of C#CCOC(=O)[C@H](N)Br (gas phase, atoms numbered as in the SMILES, hydrogens last, machine-learned potential, ±0.004 eV)

conformer: shape, energy above the lowest (eV)
1: C2-C3-O4-C5 -180°; C3-O4-C5-O6 3°; O4-C5-C7-N8 -151°; C5-C7-N8-H14 -173°, 0.000
2: C2-C3-O4-C5 -82°; C3-O4-C5-O6 2°; O4-C5-C7-N8 -152°; C5-C7-N8-H14 -44°, 0.004
3: C2-C3-O4-C5 177°; C3-O4-C5-O6 -2°; O4-C5-C7-N8 39°; C5-C7-N8-H14 -54°, 0.040
4: C2-C3-O4-C5 -80°; C3-O4-C5-O6 -5°; O4-C5-C7-N8 39°; C5-C7-N8-H14 -55°, 0.057